Conformers (calculated, gas phase, atoms numbered as in the SMILES, hydrogens last, from a machine-learned potential, ±0.4 kJ/mol)

Nc1ccc(CC(O)(O)c2ccccc2)cc1:

conformer	shape	relative energy (kJ/mol)
1	H18-N1-C2-C3 -27°; C4-C5-C6-C7 -81°; C5-C6-C7-O8 -52°; C6-C7-O8-H24 49°; C6-C7-O9-H25 -177°	0.00
2	H18-N1-C2-C3 27°; C4-C5-C6-C7 -82°; C5-C6-C7-O8 68°; C6-C7-O8-H24 -177°; C6-C7-O9-H25 48°	0.15
3	H18-N1-C2-C3 27°; C4-C5-C6-C7 -81°; C5-C6-C7-O8 65°; C6-C7-O8-H24 -176°; C6-C7-O9-H25 -57°	3.97
4	H18-N1-C2-C3 27°; C4-C5-C6-C7 -89°; C5-C6-C7-O8 -180°; C6-C7-O8-H24 178°; C6-C7-O9-H25 58°	5.12
5	H18-N1-C2-C3 156°; C4-C5-C6-C7 -86°; C5-C6-C7-O8 -178°; C6-C7-O8-H24 177°; C6-C7-O9-H25 58°	5.14

O=C(O)C(O)(O)CBr:

conformer	shape	relative energy (kJ/mol)
1	O1-C2-O3-H9 -1°; O1-C2-C4-O5 8°; C2-C4-O5-H10 -4°; C2-C4-O6-H11 99°; C2-C4-C7-Br8 -54°; hydrogen bond O5-H···O1 2.02 Å	0.00
2	O1-C2-O3-H9 2°; O1-C2-C4-O5 20°; C2-C4-O5-H10 -34°; C2-C4-O6-H11 -178°; C2-C4-C7-Br8 175°; hydrogen bond O5-H···O1 2.18 Å	0.98
3	O1-C2-O3-H9 1°; O1-C2-C4-O5 -110°; C2-C4-O5-H10 168°; C2-C4-O6-H11 62°; C2-C4-C7-Br8 -170°	2.85
4	O1-C2-O3-H9 -171°; O1-C2-C4-O5 154°; C2-C4-O5-H10 169°; C2-C4-O6-H11 -17°; C2-C4-C7-Br8 -174°; hydrogen bond O3-H···O5 1.97 Å; hydrogen bond O6-H···O1 2.15 Å	4.93

O=C(O)C(O)(O)CS:

conformer	shape	relative energy (kJ/mol)
1	O1-C2-O3-H9 -2°; O1-C2-C4-O5 100°; C2-C4-O5-H10 170°; C2-C4-O6-H11 35°; C2-C4-C7-S8 -174°	0.00
2	O1-C2-O3-H9 -1°; O1-C2-C4-O5 -131°; C2-C4-O5-H10 -61°; C2-C4-O6-H11 -163°; C2-C4-C7-S8 169°	2.20
3	O1-C2-O3-H9 171°; O1-C2-C4-O5 -32°; C2-C4-O5-H10 16°; C2-C4-O6-H11 -163°; C2-C4-C7-S8 173°; hydrogen bond O3-H···O6 1.99 Å; hydrogen bond O5-H···O1 2.14 Å	2.64
4	O1-C2-O3-H9 -1°; O1-C2-C4-O5 -109°; C2-C4-O5-H10 89°; C2-C4-O6-H11 -9°; C2-C4-C7-S8 -53°; hydrogen bond O6-H···O1 2.01 Å	3.12
5	O1-C2-O3-H9 2°; O1-C2-C4-O5 -100°; C2-C4-O5-H10 -177°; C2-C4-O6-H11 -37°; C2-C4-C7-S8 171°	8.50

O=C(O)C(O)(O)Cc1cccs1:

conformer	shape	relative energy (kJ/mol)
1	O1-C2-O3-H13 0°; O1-C2-C4-O5 113°; C2-C4-O5-H14 -88°; C2-C4-O6-H15 4°; C2-C4-C7-C8 52°; hydrogen bond O6-H···O1 2.02 Å	0.00
2	O1-C2-O3-H13 -2°; O1-C2-C4-O5 102°; C2-C4-O5-H14 178°; C2-C4-O6-H15 33°; C2-C4-C7-C8 -176°; hydrogen bond O6-H···O1 2.17 Å	1.84
3	O1-C2-O3-H13 -1°; O1-C2-C4-O5 -131°; C2-C4-O5-H14 -61°; C2-C4-O6-H15 -164°; C2-C4-C7-C8 168°	2.36
4	O1-C2-O3-H13 -170°; O1-C2-C4-O5 152°; C2-C4-O5-H14 168°; C2-C4-O6-H15 -14°; C2-C4-C7-C8 -176°; hydrogen bond O3-H···O5 1.99 Å; hydrogen bond O6-H···O1 2.13 Å	4.64
5	O1-C2-O3-H13 169°; O1-C2-C4-O5 -22°; C2-C4-O5-H14 16°; C2-C4-O6-H15 86°; C2-C4-C7-C8 -56°; hydrogen bond O3-H···O6 2.14 Å; hydrogen bond O5-H···O1 2.07 Å	7.19

O=C(O)CC(O)(O)B(O)O:

conformer	shape	relative energy (kJ/mol)
1	O1-C2-O3-H11 1°; O1-C2-C4-C5 -58°; C2-C4-C5-O6 -48°; C4-C5-O6-H14 -73°; C4-C5-O7-H15 -157°; hydrogen bond O7-H···O10 2.14 Å; hydrogen bond O9-H···O1 1.78 Å	0.00
2	O1-C2-O3-H11 -1°; O1-C2-C4-C5 -24°; C2-C4-C5-O6 175°; C4-C5-O6-H14 -172°; C4-C5-O7-H15 -65°; hydrogen bond O9-H···O7 2.18 Å	9.59
3	O1-C2-O3-H11 0°; O1-C2-C4-C5 -43°; C2-C4-C5-O6 60°; C4-C5-O6-H14 -47°; C4-C5-O7-H15 -175°; hydrogen bond O6-H···O1 1.96 Å	22.70
4	O1-C2-O3-H11 0°; O1-C2-C4-C5 20°; C2-C4-C5-O6 -171°; C4-C5-O6-H14 -138°; C4-C5-O7-H15 -134°; hydrogen bond O7-H···O9 2.12 Å	26.97
5	O1-C2-O3-H11 0°; O1-C2-C4-C5 48°; C2-C4-C5-O6 -176°; C4-C5-O6-H14 82°; C4-C5-O7-H15 66°	43.85

O=C(O)CC(O)(O)Cc1ccc([N+](=O)[O-])cc1:

conformer	shape	relative energy (kJ/mol)
1	O1-C2-O3-H18 0°; O1-C2-C4-C5 -38°; C2-C4-C5-O6 -63°; C4-C5-O6-H21 173°; C4-C5-O7-H22 -48°; hydrogen bond O7-H···O1 1.93 Å	0.00
2	O1-C2-O3-H18 0°; O1-C2-C4-C5 -39°; C2-C4-C5-O6 58°; C4-C5-O6-H21 -45°; C4-C5-O7-H22 164°; hydrogen bond O6-H···O1 1.91 Å	0.74
3	O1-C2-O3-H18 0°; O1-C2-C4-C5 0°; C2-C4-C5-O6 62°; C4-C5-O6-H21 -63°; C4-C5-O7-H22 63°; hydrogen bond O6-H···O1 2.18 Å; hydrogen bond O7-H···O1 2.19 Å	7.81
4	O1-C2-O3-H18 2°; O1-C2-C4-C5 20°; C2-C4-C5-O6 -173°; C4-C5-O6-H21 172°; C4-C5-O7-H22 52°; hydrogen bond O7-H···O1 1.99 Å	10.39